**Calculated electron affinities of radicals (isolated molecules, 298.15 K, ±1.6 kJ/mol)**

radical: anion; electron affinity (kJ/mol)
[O]N=CF: [O-]N=CF; 177